Geometry (calculated, gas phase, Å, at the energy minimum):

19
C6H8O5
H -0.67 -0.81 -0.42
O -1.86 1.45 3.53
C -0.61 0.95 3.33
O 0.19 0.86 4.23
C 0.87 -0.74 -1.92
O 1.18 -0.33 0.37
H -1.23 0.71 1.24
C 0.78 0.08 1.59
H -1.90 1.68 4.47
O 0.50 -1.12 -4.22
H 1.76 -0.16 -2.16
H -0.10 0.82 -0.78
C 0.21 -0.22 -0.67
H 1.56 -0.04 2.33
C -0.07 -0.66 -3.09
O -1.20 -0.25 -3.05
H 1.19 -1.77 -1.80
H -0.17 -1.04 -4.92
C -0.41 0.57 1.93
SMILES: O=C(O)/C=C/OCCC(=O)O

16
C5H7FO3
H -0.95 -3.33 1.07
C 0.91 2.61 -0.16
F -0.31 -3.46 -0.83
C -0.25 0.62 -0.85
O 1.67 3.08 0.85
O -0.72 -0.63 -0.83
C 0.49 1.23 0.09
H 0.80 0.76 1.01
C -0.42 -1.40 0.33
C -1.01 -2.77 0.14
H 0.67 -1.48 0.45
H -0.52 1.14 -1.76
H -0.85 -0.93 1.21
H 1.90 3.99 0.60
O 0.63 3.28 -1.13
H -2.05 -2.69 -0.19
SMILES: O=C(O)/C=C/OCCF

17
C5H8O4
C 0.72 -0.13 -0.82
H 0.18 -2.11 2.46
O 0.84 0.82 -3.46
H -0.55 0.64 1.35
H -0.90 -0.95 3.24
C -0.29 0.54 -1.38
H -1.22 0.77 -0.88
H -1.02 1.92 -4.10
O 1.03 -0.38 3.22
O -1.21 1.66 -3.19
C -0.37 -0.43 1.25
C -0.04 -1.04 2.59
O 0.78 -0.63 0.42
C -0.12 0.99 -2.76
H 1.79 -0.44 2.64
H -1.24 -0.91 0.79
H 1.63 -0.32 -1.37
SMILES: O=C(O)/C=C/OCCO

14
C4H6O3S
H 3.16 1.19 -2.21
S -1.59 -1.65 2.21
H -2.22 -1.89 -0.10
H 1.14 2.13 0.37
O 1.44 -0.25 -1.91
C 1.64 0.74 -1.24
O 2.68 1.57 -1.47
H -0.77 0.99 1.23
H -0.81 -2.68 1.86
C 0.84 1.21 -0.11
C -0.24 0.58 0.38
H -2.65 -0.31 0.60
C -1.88 -1.07 0.52
O -0.73 -0.56 -0.13
SMILES: O=C(O)/C=C\OCS

23
C10H9ClO3
C -1.26 1.37 0.92
H 0.77 0.15 2.15
C 0.66 -1.80 0.39
Cl 0.61 -3.43 -3.25
H 2.42 0.44 1.60
O -2.78 3.16 0.48
C 1.16 -0.52 0.15
H 0.39 -2.09 1.39
H 0.10 -3.69 -0.47
C 1.33 -1.05 -2.20
C 1.50 -0.15 -1.15
H -1.22 0.31 1.12
H -4.38 1.59 0.76
O 1.12 1.79 0.95
C 0.83 -2.32 -1.94
H 1.88 0.84 -1.35
H 1.58 -0.76 -3.22
C -0.17 2.14 0.80
C -2.56 2.00 0.74
H -0.27 3.19 0.58
C 0.49 -2.70 -0.65
O -3.57 1.10 0.90
C 1.38 0.43 1.29
SMILES: O=C(O)/C=C/OCc1ccc(Cl)cc1

23
C10H10O3
C 3.06 -0.95 -0.87
C 1.74 -1.05 -0.24
H -0.47 0.67 2.41
H 1.51 -0.38 0.57
C -2.11 1.55 -0.97
H -1.93 -0.54 -1.42
C -1.17 -0.09 0.53
H -2.15 3.58 -0.24
C -1.29 2.23 1.19
H -1.70 -2.06 1.18
O 3.82 -0.01 -0.28
O -0.35 -2.25 -0.28
C -0.82 -1.51 0.85
H -0.07 -1.56 1.65
C -1.88 2.55 -0.03
H -2.56 1.80 -1.92
O 3.45 -1.60 -1.81
H 4.66 -0.01 -0.76
C 0.89 -1.97 -0.71
C -1.76 0.24 -0.69
H 1.17 -2.59 -1.55
C -0.94 0.92 1.47
H -1.11 3.00 1.93
SMILES: O=C(O)/C=C/OCc1ccccc1